## Isomers, calculated (gas phase, 298.15 K, from a machine-learned potential, ±0.8 kJ/mol)

### C7H11NO2

isomer	enthalpy above the lowest of these (kJ/mol)
C=C(C)[C@H]1C(=O)N[C@H]1OC	4
C=C(C)[C@H]1C(=O)N[C@@H]1OC	0

### C8H13N

isomer	enthalpy above the lowest of these (kJ/mol)
C[C@@H]1CC[C@@H](C#N)CC1	0
C[C@@H]1CC[C@H](C#N)CC1	0